Electron affinities of radicals (calculated, isolated molecules, 298.15 K, ±2 kJ/mol):

| radical | anion | electron affinity (kJ/mol) |
| --- | --- | --- |
| [CH2]S(=O)(=O)C1CCN(O)C1 | [CH2-]S(=O)(=O)C1CCN(O)C1 | 230 |
| CS(=O)(=O)[C]1CCN(O)C1 | CS(=O)(=O)[C-]1CCN(O)C1 | 190 |
| CS(=O)(=O)C1CCN([O])C1 | CS(=O)(=O)C1CCN([O-])C1 | 134 |
| [C]#CCSCC=C | [C-]#CCSCC=C | 315 |